# Geometry, calculated (gas phase, Å, at the energy minimum)

23
C8H14O
C -0.1711 0.1291 1.3246
H 0.9274 0.2438 -2.6033
H 1.2413 0.7069 4.0424
H -0.9126 1.7093 -2.7838
C 0.0735 1.3733 2.2170
C -0.2971 -1.3793 -3.2841
C 0.4320 0.4199 3.3759
C -0.5567 -0.1276 -1.1359
O -0.9205 0.8900 -3.2831
H -1.5823 -0.4431 -0.9642
H -1.3385 -1.6949 -3.2334
H -1.2102 -0.1927 1.4131
H 0.9531 1.9181 1.8720
H 0.4282 -1.6950 2.5362
H -0.7503 2.0714 2.3478
H 0.3255 -2.1439 -2.8231
H 1.2516 0.5024 -0.3027
H 1.7555 -0.6453 1.9990
C 0.7131 -0.6683 2.3183
H -0.0185 -1.2747 -4.3308
C -0.1253 -0.0575 -2.5669
C 0.2295 0.1851 -0.1037
H -0.4476 0.1730 3.9685

Structure: C[C@@H](O)/C=C/C1CCC1

23
C8H14O
H 2.2498 -2.2443 0.3222
C -1.2693 2.3312 1.6917
C -0.5594 0.7336 0.4268
H -2.5813 1.5051 0.1506
H 3.2782 -2.0374 -1.1082
C -0.0827 -1.3783 -0.9021
C 1.3446 -1.1233 -1.2754
H 0.8250 -0.5219 -3.0555
H 1.6770 -0.1623 -0.8760
H -0.4805 -2.3155 -1.2784
H -2.0934 2.7036 2.2947
C 2.2607 -2.2160 -0.7659
C -1.5676 1.8970 0.2416
H 0.4404 1.0729 0.1594
C -0.8842 -0.5808 -0.1871
H -1.9008 -0.9218 -0.0094
C -0.7648 0.8975 1.9564
O 1.4860 -1.1189 -2.6987
H -0.4505 3.0482 1.7261
H 1.9318 -3.1818 -1.1472
H -1.5749 0.2528 2.2986
H 0.1006 0.7565 2.6000
H -1.3845 2.6041 -0.5644

Structure: C[C@@H](O)/C=C\C1CCC1